Computed reaction thermochemistry (isolated molecules, 298.15 K, from a machine-learned potential, ±2 kJ/mol)

reaction: type, reaction enthalpy (kJ/mol), Gibbs energy of reaction (kJ/mol)
chloroethane (CCCl) + CSCOC=O → CSCOC(=O)CCl + methane (C): reverse of the exchange of groups with methane, -20, -12
CSCOC(=O)C(Cl)Cl + hydrogen chloride (Cl) → CSCOC(=O)CCl + chlorine (ClCl): reverse of the chlorination of a saturated carbon, 100, 97